# Conformers (calculated, isolated molecules, atoms numbered as in the SMILES, hydrogens last, from a machine-learned potential, ±0.4 kJ/mol)

## C#Cc1nc(N(C(=O)CNC(C)=O)[Si](C)(C)CB(O)O)n[nH]1

conformer	shape	ΔE (kJ/mol)
1	N4-C5-N6-C7 107°; C5-N6-C7-O8 176°; N6-C7-C9-N10 -66°; C7-C9-N10-C11 119°; C9-N10-C11-C12 -173°; hydrogen bond O19-H···O8 1.86 Å	0.00
2	N4-C5-N6-C7 63°; C5-N6-C7-O8 -177°; N6-C7-C9-N10 39°; C7-C9-N10-C11 58°; C9-N10-C11-C12 6°	29.88
3	N4-C5-N6-C7 -63°; C5-N6-C7-O8 -177°; N6-C7-C9-N10 83°; C7-C9-N10-C11 81°; C9-N10-C11-C12 16°; hydrogen bond N10-H···N4 2.26 Å	36.18
4	N4-C5-N6-C7 121°; C5-N6-C7-O8 167°; N6-C7-C9-N10 -38°; C7-C9-N10-C11 -55°; C9-N10-C11-C12 174°	44.28

## C#Cc1nc(N(N)C(=O)Nc2cnc3ccncc3n2)ncc1C

conformer	shape	ΔE (kJ/mol)
1	N4-C5-N6-N7 168°; C5-N6-N7-H26 165°; C5-N6-C8-O9 -173°; N6-C8-N10-C11 -177°; C8-N10-C11-C12 -1°; hydrogen bond N7-H···O9 2.00 Å; hydrogen bond N10-H···N4 1.84 Å	0.00
2	N4-C5-N6-N7 168°; C5-N6-N7-H26 166°; C5-N6-C8-O9 -175°; N6-C8-N10-C11 -180°; C8-N10-C11-C12 0°; hydrogen bond N7-H···O9 2.00 Å; hydrogen bond N10-H···N4 1.84 Å	0.02
3	N4-C5-N6-N7 13°; C5-N6-N7-H26 -49°; C5-N6-C8-O9 174°; N6-C8-N10-C11 180°; C8-N10-C11-C12 1°; hydrogen bond N7-H···O9 2.00 Å; hydrogen bond N10-H···N21 1.83 Å	0.14
4	N4-C5-N6-N7 0°; C5-N6-N7-H26 54°; C5-N6-C8-O9 1°; N6-C8-N10-C11 -179°; C8-N10-C11-C12 0°	14.11

## C#Cc1nc(/N=C(/OCBr)c2nc(CNN)c3[nH]cnc3n2)n[nH]1

conformer	shape	ΔE (kJ/mol)
1	N4-C5-N6-C7 -129°; N6-C7-O8-C9 1°; C7-O8-C9-Br10 -84°; N6-C7-C11-N12 -136°; N12-C13-C14-N15 154°	0.00
2	N4-C5-N6-C7 46°; N6-C7-O8-C9 4°; C7-O8-C9-Br10 80°; N6-C7-C11-N12 43°; N12-C13-C14-N15 134°	2.83
3	N4-C5-N6-C7 125°; N6-C7-O8-C9 -1°; C7-O8-C9-Br10 83°; N6-C7-C11-N12 -40°; N12-C13-C14-N15 -152°	4.81
4	N4-C5-N6-C7 48°; N6-C7-O8-C9 4°; C7-O8-C9-Br10 179°; N6-C7-C11-N12 43°; N12-C13-C14-N15 136°	9.21
5	N4-C5-N6-C7 -130°; N6-C7-O8-C9 3°; C7-O8-C9-Br10 177°; N6-C7-C11-N12 -135°; N12-C13-C14-N15 152°	10.56

## C#Cc1nc(/N=C(\OCBr)c2nc(CNN)c3[nH]cnc3n2)n[nH]1

conformer	shape	ΔE (kJ/mol)
1	N4-C5-N6-C7 62°; N6-C7-O8-C9 -164°; C7-O8-C9-Br10 60°; N6-C7-C11-N12 45°; N12-C13-C14-N15 -153°	0.00
2	N4-C5-N6-C7 124°; N6-C7-O8-C9 161°; C7-O8-C9-Br10 -60°; N6-C7-C11-N12 -41°; N12-C13-C14-N15 154°	1.20
3	N4-C5-N6-C7 55°; N6-C7-O8-C9 -159°; C7-O8-C9-Br10 59°; N6-C7-C11-N12 42°; N12-C13-C14-N15 146°	9.20
4	N4-C5-N6-C7 57°; N6-C7-O8-C9 -162°; C7-O8-C9-Br10 62°; N6-C7-C11-N12 -129°; N12-C13-C14-N15 103°	14.28
5	N4-C5-N6-C7 -47°; N6-C7-O8-C9 122°; C7-O8-C9-Br10 142°; N6-C7-C11-N12 -10°; N12-C13-C14-N15 151°	19.58

## C#Cc1nc(NC(=O)c2cc3ccccc3nn2)no1

conformer	shape	ΔE (kJ/mol)
1	N4-C5-N6-C7 -180°; C5-N6-C7-O8 0°; N6-C7-C9-C10 -180°	0.00
2	N4-C5-N6-C7 28°; C5-N6-C7-O8 -1°; N6-C7-C9-C10 178°	6.25

## C#Cc1nc(NC(C)(C)C[C@@H]2C[C@@H]([N+](=O)[O-])OCO2)cs1

conformer	shape	ΔE (kJ/mol)
1	N4-C5-N6-C7 -155°; C5-N6-C7-C8 -76°; N6-C7-C10-C11 -72°; C7-C10-C11-C12 -177°; C12-C13-N14-O15 118°; C10 on C11 equatorial; N14 on C13 axial; hydrogen bond N6-H···O19 2.04 Å	0.00
2	N4-C5-N6-C7 95°; C5-N6-C7-C8 69°; N6-C7-C10-C11 81°; C7-C10-C11-C12 -158°; C12-C13-N14-O15 93°; C10 on C11 equatorial; N14 on C13 axial	1.56
3	N4-C5-N6-C7 -152°; C5-N6-C7-C8 166°; N6-C7-C10-C11 -54°; C7-C10-C11-C12 -99°; C12-C13-N14-O15 122°; C10 on C11 equatorial; N14 on C13 axial	5.20
4	N4-C5-N6-C7 35°; C5-N6-C7-C8 163°; N6-C7-C10-C11 -57°; C7-C10-C11-C12 -96°; C12-C13-N14-O15 123°; C10 on C11 equatorial; N14 on C13 axial	5.46